# Computed electron affinities of radicals (gas phase, 298.15 K, ±0.6 kcal/mol)

| radical | anion | electron affinity (kcal/mol) |
| --- | --- | --- |
| C=CCC(Cl)CCc1ccc([NH])cc1 | C=CCC(Cl)CCc1ccc([NH-])cc1 | 40.2 |